# Conformers of COC(=O)c1cc2ccc(C(=O)O)cc2o1, computed (isolated molecules, atoms numbered as in the SMILES, hydrogens last, machine-learned potential, ±0.1 kcal/mol)

conformer	shape	energy above the lowest (kcal/mol)
1	C1-O2-C3-O4 0°; O2-C3-C5-C6 -180°; C9-C10-C11-O12 0°; C10-C11-O13-H23 180°	0.00
2	C1-O2-C3-O4 0°; O2-C3-C5-C6 -180°; C9-C10-C11-O12 180°; C10-C11-O13-H23 180°	0.11
3	C1-O2-C3-O4 0°; O2-C3-C5-C6 -2°; C9-C10-C11-O12 0°; C10-C11-O13-H23 180°	0.20
4	C1-O2-C3-O4 0°; O2-C3-C5-C6 -1°; C9-C10-C11-O12 -180°; C10-C11-O13-H23 -180°	0.39